# Computed conformers (isolated molecules, atoms numbered as in the SMILES, hydrogens last, ±0.4 kJ/mol)

## N#CC[SiH2]O

conformer: shape, energy above the lowest (kJ/mol)
1: C2-C3-Si4-O5 54°; C3-Si4-O5-H10 -60°, 0.00
2: C2-C3-Si4-O5 180°; C3-Si4-O5-H10 -180°, 3.28
3: C2-C3-Si4-O5 59°; C3-Si4-O5-H10 69°, 7.05

10
N#CC[SiH2]O conformer 1, 0.00 kJ/mol
N -1.3213 2.2194 0.5094
C -0.6231 1.5429 -0.1191
C 0.2330 0.6052 -0.8259
Si 0.5411 -0.8927 0.2828
O -0.8795 -1.5165 0.7865
H 1.1744 1.0884 -1.0882
H -0.2587 0.2919 -1.7464
H 1.2074 -1.9387 -0.5023
H 1.3884 -0.4424 1.4011
H -1.4619 -0.9575 1.3022

10
N#CC[SiH2]O conformer 2, 3.28 kJ/mol
N -1.6702 2.2396 -1.1869
C -0.7474 1.6602 -0.7984
C 0.3692 0.8769 -0.2956
Si -0.2046 -0.8091 0.2967
O 1.1728 -1.5263 0.8150
H 0.8468 1.4072 0.5283
H 1.1106 0.7494 -1.0844
H -0.8251 -1.5401 -0.8217
H -1.1884 -0.6435 1.3808
H 1.1362 -2.4143 1.1662

10
N#CC[SiH2]O conformer 3, 7.05 kJ/mol
N -1.7031 0.3137 -2.2519
C -1.3735 0.0062 -1.1866
C -0.9141 -0.3728 0.1396
Si 0.9577 -0.2436 0.3269
O 1.4994 1.2703 0.0495
H -1.2121 -1.4037 0.3419
H -1.4051 0.2564 0.8834
H 1.2549 -0.6931 1.7009
H 1.6022 -1.1032 -0.6707
H 1.2937 1.9699 0.6671

## C/N=C(\CC(C)(C)C)OC

1: N2-C3-C4-C5 -93°; C3-C4-C5-C6 -59°; N2-C3-O9-C10 1°, 0.00
2: N2-C3-C4-C5 -102°; C3-C4-C5-C6 60°; N2-C3-O9-C10 1°, 2.43
3: N2-C3-C4-C5 -102°; C3-C4-C5-C6 61°; N2-C3-O9-C10 1°, 2.51

## c1ccc(CNc2cncc3sncc23)cc1

1: C3-C4-C5-N6 -104°; C4-C5-N6-C7 172°; C5-N6-C7-C8 14°, 0.00
2: C3-C4-C5-N6 -33°; C4-C5-N6-C7 -77°; C5-N6-C7-C8 13°, 0.88
3: C3-C4-C5-N6 -86°; C4-C5-N6-C7 -75°; C5-N6-C7-C8 -27°, 5.67

## C=C[C@H]1CO[C@H](C(C)(C)C)C1

1: C1-C2-C3-C4 122°; O5-C6-C7-C8 174°, 0.00
2: C1-C2-C3-C4 128°; O5-C6-C7-C8 -180°, 3.09
3: C1-C2-C3-C4 -14°; O5-C6-C7-C8 61°, 4.22
4: C1-C2-C3-C4 8°; O5-C6-C7-C8 174°, 5.33
5: C1-C2-C3-C4 -116°; O5-C6-C7-C8 -58°, 6.41